Calculated geometry and vibrations of N#CNC(=O)N[C@@H]1CO1, C4H5N3O2 (gas phase, Å, at the energy minimum)

14
C4H5N3O2
N -0.8701 -2.3499 -2.3135
C -1.2987 -2.0181 -1.2871
N -1.7250 -1.5736 -0.1031
C -1.1366 -0.5036 0.5970
O -1.5926 -0.1549 1.6577
N -0.0839 0.0687 -0.0466
C 0.6936 1.0542 0.6085
C 1.8432 1.6387 -0.0611
O 2.0062 0.6815 1.0009
H -2.5237 -1.9939 0.3400
H 0.2938 -0.3723 -0.8694
H 0.1249 1.5996 1.3464
H 2.1506 2.6483 0.1743
H 2.1182 1.2753 -1.0440

Harmonic vibrations (cm^-1): 48, 70, 104, 112, 212, 359, 364, 415, 452, 510, 529, 557, 678, 752, 829, 873, 942, 1038, 1100, 1147, 1163, 1167, 1211, 1276, 1313, 1423, 1434, 1535, 1592, 1813, 2297, 3113, 3206, 3215, 3610, 3642
Zero-point energy: 63.0 kcal/mol
Entropy at 298.15 K (vibrations below 60 cm^-1 counted as 60): 393.9 J/(mol K)
Rotational constants (GHz): 2.827, 1.064, 0.816